## Heats of reaction, computed (gas phase, 298.15 K, ±4 kJ/mol)

| reaction | type | ΔH (kJ/mol) |
| --- | --- | --- |
| C=CC(OCC=CC(=O)O)C(=O)OC → C=CCOC(C=C)C(=O)OC + O=C=O (carbon dioxide) | loss of carbon dioxide | -20.0 |
| C=CC(OCC=CC(=O)O)C(=O)OC + O (water) → COC(=O)C(CCO)OCC=CC(=O)O | addition of water to the C=C bond | -48.5 |
| C=CC(OCC=CC(=O)O)S(C)(=O)=O + C=CC=C (1,3-butadiene) → C=CC(OCC1CC=CCC1C(=O)O)S(C)(=O)=O | Diels-Alder reaction with 1,3-butadiene | -180.4 |
| C=CC(OCC=CC(=O)O)S(C)(=O)=O + Br (hydrogen bromide) → C=CC(OCCC(Br)C(=O)O)S(C)(=O)=O | addition of hydrogen bromide to the C=C bond | -59.5 |
| C=CC(OCC=CC(C)(C)C)S(C)=O + Cl (hydrogen chloride) → CC(Cl)C(OCC=CC(C)(C)C)S(C)=O | addition of hydrogen chloride to the C=C bond | -63.3 |
| C=CC(OCC=CC(C)(C)C)S(C)=O + ClCl (chlorine) → C=CC(OC(Cl)C=CC(C)(C)C)S(C)=O + Cl (hydrogen chloride) | chlorination of a saturated carbon | -140.4 |
| C=CC(OCC=CC(C)=O)c1cccs1 + O (water) → CC(=O)C=CCOC(c1cccs1)C(C)O | addition of water to the C=C bond | -64.6 |
| C=CC(OCC=CC(C)=O)c1cccs1 + Br (hydrogen bromide) → CC(=O)C=CCOC(CCBr)c1cccs1 | addition of hydrogen bromide to the C=C bond | -81.2 |
| C=CC(OCC=CC(C)C)c1ccc(C#N)cc1 + Br (hydrogen bromide) → C=CC(OCC(Br)CC(C)C)c1ccc(C#N)cc1 | addition of hydrogen bromide to the C=C bond | -68.5 |
| C=CC(OCC=CC(C)C)c1ccc(C#N)cc1 + Cl (hydrogen chloride) → CC(C)C=CCOC(CCCl)c1ccc(C#N)cc1 | addition of hydrogen chloride to the C=C bond | -68.8 |
| C=CC(OCC=CC(C)C)c1ccc(F)cc1 + O[N+](=O)[O-] (nitric acid) → C=CC(OCC=CC(C)C)c1ccc(F)c([N+](=O)[O-])c1 + O (water) | nitration of the aromatic ring with nitric acid | -100.9 |
| C=CC(OCC=CC(C)C)c1ccc(F)cc1 + BrBr (bromine) → C=CC(OCC(Br)C(Br)C(C)C)c1ccc(F)cc1 | addition of bromine to the C=C bond | -122.8 |
| C=CC(OCC=CC(N)=O)c1ccc(OC)cc1 + C (methane) → C=CCOCC=CC(N)=O + COc1ccc(C)cc1 | exchange of groups with methane | 25.2 |
| C=CC(OCC=CC(N)=O)c1ccc(OC)cc1 + ClCl (chlorine) → C=CC(OCC=CC(N)=O)c1ccc(OC)c(Cl)c1 + Cl (hydrogen chloride) | chlorination of the aromatic ring | -120.6 |
| C=CC(OCC=CC1CC1)C(C)C + C=CC=C (1,3-butadiene) → CC(C)C(OCC=CC1CC1)C1CC=CCC1 | Diels-Alder reaction with 1,3-butadiene | -155.2 |
| C=CC(OCC=CC1CC1)C(C)C + Br (hydrogen bromide) → C=CC(OCCC(Br)C1CC1)C(C)C | addition of hydrogen bromide to the C=C bond | -72.5 |
| C=CC(OCC=CC1CCC1)C(=O)OC + Br (hydrogen bromide) → COC(=O)C(OCC=CC1CCC1)C(C)Br | addition of hydrogen bromide to the C=C bond | -72.1 |
| C=CC(OCC=CC1CCC1)C(=O)OC + C=CC=C (1,3-butadiene) → C=CC(OCC1CC=CCC1C1CCC1)C(=O)OC | Diels-Alder reaction with 1,3-butadiene | -164.7 |
| C=CC(OCC=CC1CCC1)C(C)(C)C + O (water) → CC(O)C(OCC=CC1CCC1)C(C)(C)C | addition of water to the C=C bond | -32.7 |
| C=CC(OCC=CC1CCC1)C(C)(C)C + Br (hydrogen bromide) → CC(C)(C)C(CCBr)OCC=CC1CCC1 | addition of hydrogen bromide to the C=C bond | -62.3 |
| C=CC(OCC=CC1CO1)C(=O)O + Br (hydrogen bromide) → C=CC(OCC(Br)CC1CO1)C(=O)O | addition of hydrogen bromide to the C=C bond | -71.5 |
| C=CC(OCC=CC1CO1)C(=O)O + O (water) → C=CC(OCC=CC(O)CO)C(=O)O | opening of the epoxide with water | -86.7 |
| C=CC(OCC=CC1CO1)c1ccc(F)cc1 + ClCl (chlorine) → C=CC(OCC=CC1CO1)c1ccc(F)c(Cl)c1 + Cl (hydrogen chloride) | chlorination of the aromatic ring | -108.6 |
| C=CC(OCC=CC1CO1)c1ccc(F)cc1 + [H][H] (hydrogen) → CCC(OCC=CC1CO1)c1ccc(F)cc1 | hydrogenation of the C=C bond | -130.9 |